Reaction thermochemistry (computed, isolated molecules, 298.15 K, machine-learned potential, ±0.6 kcal/mol):

reaction: reaction enthalpy (kcal/mol) | Gibbs energy of reaction (kcal/mol)
CC1=CC1C(=O)O + methane, C ⇌ CC1=CC1C + formic acid, O=CO: 12.9 | 11.0
CC1=CC1C(=O)O + bromine, BrBr ⇌ CC1(Br)C(Br)C1C(=O)O: -42.7 | -30.4
C#CCC(C)(C)N(C)C + chlorine, ClCl ⇌ C#CCC(C)(CCl)N(C)C + hydrogen chloride, Cl: -27.7 | -26.9
C#CCC(C)(C)N(C)C + hydrogen, [H][H] ⇌ C=CCC(C)(C)N(C)C: -39.7 | -31.1
CC1CCCCNC1 + chlorine, ClCl ⇌ CC1(Cl)CCCCNC1 + hydrogen chloride, Cl: -34.5 | -33.6
CC1CCCCNC1 + chlorine, ClCl ⇌ CC1CNCCCC1Cl + hydrogen chloride, Cl: -31.4 | -30.7
C=Cn1ncnn1 + nitric acid, O[N+](=O)[O-] ⇌ C=Cn1nnc([N+](=O)[O-])n1 + water, O: -18.1 | -17.0
C=Cn1ncnn1 + water, O ⇌ OCCn1ncnn1: -9.8 | 1.4